**Geometry and vibrations (computed, isolated molecules, Å, at the energy minimum)**

N=C(CCC(=O)O)OCOc1ccccc1, C11H13NO4

Harmonic vibrations (cm^-1): 4, 30, 33, 50, 64, 100, 130, 196, 214, 255, 274, 320, 349, 422, 446, 467, 510, 520, 526, 598, 603, 620, 630, 666, 706, 717, 765, 798, 821, 841, 882, 894, 910, 960, 980, 990, 998, 1016, 1044, 1047, 1068, 1103, 1107, 1136, 1166, 1171, 1177, 1199, 1210, 1245, 1265, 1299, 1319, 1335, 1360, 1363, 1401, 1428, 1455, 1471, 1484, 1493, 1535, 1547, 1639, 1652, 1715, 1811, 3060, 3082, 3089, 3110, 3141, 3157, 3184, 3191, 3201, 3208, 3214, 3523, 3765
Zero-point energy: 6.352 eV
Entropy at 298.15 K (vibrations below 60 cm^-1 counted as 60): 513.9 J/(mol K)
Rotational constants (GHz): 0.741, 0.399, 0.290

29
N=C(CCC(=O)O)OCOc1ccccc1
N 0.5262 -2.8116 0.7218
C 1.1299 -1.7333 1.0025
C 1.2053 -1.0181 2.3228
C 0.1509 0.0820 2.4027
C -1.2355 -0.4800 2.5642
O -1.5017 -1.6120 2.8767
O -2.1818 0.4513 2.3397
O 1.7819 -1.0208 0.0552
C 1.6121 -1.4258 -1.2994
O 1.6468 -0.2841 -2.0894
C 0.5665 0.5573 -2.0198
C 0.6812 1.7333 -2.7576
C -0.3606 2.6472 -2.7657
C -1.5208 2.4016 -2.0349
C -1.6244 1.2293 -1.3007
C -0.5868 0.2981 -1.2853
H 0.0592 -3.1635 1.5513
H 1.0562 -1.7314 3.1297
H 2.1940 -0.5743 2.4201
H 0.3326 0.7252 3.2655
H 0.1728 0.7251 1.5230
H -3.0306 0.0197 2.5013
H 2.4602 -2.0326 -1.6008
H 0.6846 -1.9850 -1.3990
H 1.5902 1.9087 -3.3144
H -0.2665 3.5561 -3.3430
H -2.3302 3.1166 -2.0375
H -2.5147 1.0291 -0.7214
H -0.6971 -0.6082 -0.7073

N[C@H]1COC(=O)[C@H]1Oc1ccccc1, C10H11NO3

Harmonic vibrations (cm^-1): 38, 60, 89, 135, 187, 204, 218, 267, 276, 340, 420, 422, 468, 511, 548, 567, 621, 662, 689, 704, 738, 766, 839, 844, 875, 895, 908, 924, 982, 1000, 1006, 1018, 1040, 1051, 1072, 1104, 1130, 1155, 1171, 1199, 1211, 1222, 1265, 1274, 1282, 1324, 1342, 1361, 1368, 1389, 1448, 1493, 1524, 1534, 1641, 1650, 1669, 1844, 3068, 3080, 3096, 3158, 3186, 3193, 3203, 3212, 3221, 3513, 3602
Zero-point energy: 5.487 eV
Entropy at 298.15 K (vibrations below 60 cm^-1 counted as 60): 450.5 J/(mol K)
Rotational constants (GHz): 1.388, 0.453, 0.374

25
N[C@H]1COC(=O)[C@H]1Oc1ccccc1
N -2.2984 0.1206 -2.1158
C -0.9057 0.3870 -2.3776
C -0.6261 1.8814 -2.4982
O 0.7934 2.0123 -2.3033
C 1.2813 0.9361 -1.6490
O 2.4431 0.8002 -1.3988
C 0.1221 -0.0103 -1.3172
O -0.4382 0.3271 -0.0612
C 0.0998 -0.2399 1.0702
C -0.6974 -0.1610 2.2095
C -0.2455 -0.7058 3.4011
C 0.9965 -1.3334 3.4619
C 1.7832 -1.3976 2.3213
C 1.3483 -0.8474 1.1163
H -2.5007 0.3035 -1.1410
H -2.5215 -0.8481 -2.2946
H -0.6178 -0.0934 -3.3138
H -1.1476 2.4386 -1.7208
H -0.8692 2.2883 -3.4738
H 0.4306 -1.0544 -1.3432
H -1.6604 0.3247 2.1426
H -0.8669 -0.6439 4.2832
H 1.3470 -1.7591 4.3906
H 2.7557 -1.8674 2.3596
H 1.9943 -0.8583 0.2517

CC(=O)C/N=C/C=C\Cc1ccccc1, C13H15NO

Harmonic vibrations (cm^-1): 12, 17, 26, 41, 78, 126, 127, 142, 184, 229, 275, 303, 373, 410, 412, 425, 459, 484, 536, 563, 582, 628, 646, 709, 755, 761, 798, 849, 859, 882, 923, 936, 976, 988, 997, 1006, 1011, 1019, 1023, 1050, 1074, 1097, 1100, 1149, 1173, 1200, 1218, 1225, 1230, 1263, 1269, 1307, 1333, 1338, 1365, 1377, 1398, 1448, 1463, 1467, 1478, 1485, 1492, 1533, 1633, 1652, 1661, 1702, 1777, 3004, 3037, 3049, 3052, 3057, 3098, 3123, 3155, 3168, 3170, 3172, 3186, 3187, 3196, 3208
Zero-point energy: 6.781 eV
Entropy at 298.15 K (vibrations below 60 cm^-1 counted as 60): 516.6 J/(mol K)
Rotational constants (GHz): 1.227, 0.210, 0.192

30
CC(=O)C/N=C/C=C\Cc1ccccc1
C -3.8021 -0.0651 3.2367
C -3.4040 1.2562 2.6439
O -3.2324 2.2499 3.3131
C -3.2505 1.3296 1.1309
N -2.8114 0.0747 0.5619
C -1.7789 0.1175 -0.1878
C -1.2575 -1.0966 -0.7972
C -0.1922 -1.1648 -1.6099
C 0.6794 -0.0322 -2.0628
C 2.0852 -0.1548 -1.5187
C 2.3034 -0.2013 -0.1412
C 3.5919 -0.2974 0.3688
C 4.6825 -0.3548 -0.4943
C 4.4746 -0.3157 -1.8672
C 3.1819 -0.2167 -2.3742
H -4.6404 -0.4900 2.6863
H -2.9772 -0.7689 3.1293
H -4.0501 0.0680 4.2848
H -2.6004 2.1780 0.8953
H -4.2510 1.5466 0.7428
H -1.2647 1.0636 -0.3802
H -1.7974 -2.0003 -0.5463
H 0.1004 -2.1430 -1.9746
H 0.2577 0.9290 -1.7709
H 0.7252 -0.0374 -3.1534
H 1.4574 -0.1684 0.5340
H 3.7456 -0.3294 1.4382
H 5.6849 -0.4308 -0.0981
H 5.3156 -0.3610 -2.5447
H 3.0246 -0.1844 -3.4447

O=C(/C=C(/O)CO)COc1ccccc1, C11H12O4

Harmonic vibrations (cm^-1): 18, 32, 45, 74, 133, 139, 178, 196, 263, 268, 277, 339, 373, 401, 421, 484, 517, 524, 557, 588, 616, 632, 697, 707, 739, 766, 801, 837, 842, 856, 904, 960, 975, 980, 998, 1014, 1021, 1046, 1066, 1100, 1109, 1162, 1171, 1197, 1198, 1254, 1274, 1290, 1332, 1351, 1362, 1366, 1379, 1380, 1466, 1473, 1486, 1494, 1534, 1638, 1651, 1656, 1731, 3056, 3090, 3114, 3139, 3184, 3191, 3204, 3211, 3215, 3215, 3645, 3867
Zero-point energy: 5.856 eV
Entropy at 298.15 K (vibrations below 60 cm^-1 counted as 60): 493.8 J/(mol K)
Rotational constants (GHz): 0.951, 0.339, 0.305

27
O=C(/C=C(/O)CO)COc1ccccc1
O -2.3583 -0.3660 -1.2211
C -1.4132 -0.9355 -0.6878
C -1.1749 -0.9800 0.7397
C -1.9310 -0.2763 1.6085
O -1.6793 -0.3429 2.9182
C -3.0946 0.6176 1.2361
O -3.5342 1.3287 2.3929
C -0.4327 -1.6916 -1.5788
O 0.8608 -1.8375 -1.0321
C 1.6166 -0.7040 -0.9279
C 2.8675 -0.8701 -0.3333
C 3.7094 0.2188 -0.1807
C 3.3163 1.4832 -0.6167
C 2.0715 1.6391 -1.2066
C 1.2109 0.5530 -1.3669
H -0.3560 -1.5719 1.1197
H -2.3167 0.2541 3.3432
H -3.9224 0.0092 0.8791
H -2.8164 1.2829 0.4232
H -3.2049 2.2267 2.3438
H -0.4121 -1.2073 -2.5558
H -0.8115 -2.7053 -1.7050
H 3.1559 -1.8572 -0.0015
H 4.6768 0.0811 0.2813
H 3.9738 2.3315 -0.4961
H 1.7532 2.6134 -1.5500
H 0.2456 0.7060 -1.8252

O=C(/C=C(\O)CO)COc1ccccc1, C11H12O4

Harmonic vibrations (cm^-1): 26, 33, 45, 66, 116, 134, 170, 213, 264, 283, 318, 358, 373, 398, 420, 503, 512, 521, 568, 599, 629, 662, 704, 749, 765, 800, 814, 836, 903, 915, 934, 952, 980, 999, 1006, 1014, 1031, 1046, 1091, 1104, 1113, 1171, 1174, 1198, 1221, 1244, 1281, 1293, 1335, 1360, 1361, 1380, 1401, 1437, 1468, 1483, 1494, 1502, 1534, 1639, 1650, 1654, 1695, 3010, 3056, 3114, 3134, 3186, 3193, 3201, 3205, 3211, 3215, 3240, 3826
Zero-point energy: 5.860 eV
Entropy at 298.15 K (vibrations below 60 cm^-1 counted as 60): 493.0 J/(mol K)
Rotational constants (GHz): 0.969, 0.323, 0.287

27
O=C(/C=C(\O)CO)COc1ccccc1
O 1.5306 -0.0169 -2.4868
C 1.3289 -0.3880 -1.3227
C 0.2317 -1.2411 -0.9522
C -0.6566 -1.6448 -1.8984
O -0.5561 -1.3092 -3.1774
C -1.8665 -2.4822 -1.6182
O -1.9749 -3.5638 -2.5169
C 2.3222 0.0535 -0.2630
O 1.8526 -0.0646 1.0595
C 0.9208 0.8474 1.4744
C 0.5151 0.7214 2.8027
C -0.4303 1.5910 3.3201
C -0.9801 2.5931 2.5221
C -0.5707 2.7107 1.2031
C 0.3795 1.8418 0.6660
H 0.1089 -1.5507 0.0722
H 0.2634 -0.7544 -3.2543
H -2.7468 -1.8324 -1.6713
H -1.8050 -2.8960 -0.6159
H -1.8806 -3.2104 -3.4054
H 2.6494 1.0679 -0.4954
H 3.1861 -0.6069 -0.3314
H 0.9554 -0.0585 3.4071
H -0.7390 1.4886 4.3507
H -1.7181 3.2698 2.9268
H -0.9906 3.4813 0.5721
H 0.6709 1.9531 -0.3676